Relaxed molecules, calculated positions (pm). Atoms in no particular order

atom x y z
C1 39.3 81.7 -51.9
H2 -173.7 205.4 191.2
H3 89.1 -206.5 -303.5
C4 4.4 -226.2 -238.3
H5 -112.2 91.5 311.0
C6 13.3 -144.1 -112.1
H7 53.2 181.1 -92.4
H8 57.7 264.6 125.6
C9 40.4 171.2 179.9
H10 -78.7 -153.2 -54.0
H11 17.0 -39.9 118.9
H12 -83.7 264.3 331.7
C13 -124.1 -200.1 -312.4
H14 164.1 229.4 348.5
H15 143.8 55.2 330.3
C16 -90.3 184.3 257.8
H17 5.6 -332.5 -213.4
H18 251.7 142.6 221.6
O19 -109.8 -218.0 -445.2
O20 -228.9 -170.3 -261.6
H21 -196.9 -202.9 -484.1
O22 32.3 -9.7 -152.1
C23 31.4 60.0 79.5
H24 97.7 -176.7 -50.7
C25 157.3 148.6 275.5

Bonds of each atom but hydrogen, with their lengths:
C1: H7 108.2, O22 135.8, C23 133.4
C4: H3 108.7, C6 150.8, C13 150.6, H17 109.2
C6: C4 150.8, H10 109.2, O22 141.5, H24 109.3
C9: H8 109.4, C16 152.7, C23 150.1, C25 152.7
C13: C4 150.6, O19 134.8, O20 120.2
C16: H2 108.8, H5 109.2, C9 152.7, H12 109.1
O19: C13 134.8, H21 96.6
O20: C13 120.2
O22: C1 135.8, C6 141.5
C23: C1 133.4, C9 150.1, H11 108.4
C25: C9 152.7, H14 109.1, H15 109.1, H18 108.9

Double bonds: C1=C23, C13=O20

SMILES: CC(C)/C=C/OCCC(=O)O

Atoms in the order of the SMILES: C16, C9, C25, C23, C1, O22, C6, C4, C13, O20, O19

atom x y z
H1 -181.6 -40.6 -191.3
C2 -98.5 9.9 119.9
C3 112.1 -49.0 -158.7
H4 319.5 -64.7 -190.8
O5 -59.1 166.4 280.6
C6 -135.1 -26.0 -95.5
O7 23.1 -7.2 61.5
C8 -199.1 0.4 29.2
H9 266.7 -32.8 -16.2
C10 -0.7 -28.4 -71.1
H11 30.6 149.5 312.1
H12 86.5 -65.3 -262.5
C13 240.0 -48.8 -119.5
H14 -303.8 10.7 50.6
O15 -100.5 25.7 252.0

Bonds of each atom but hydrogen, with their lengths:
C2: O7 136.0, C8 135.8, O15 133.1
C3: C10 144.3, H12 108.1, C13 133.8
O5: H11 96.6, O15 149.4
C6: H1 107.5, C8 142.6, C10 136.6
O7: C2 136.0, C10 136.4
C8: C2 135.8, C6 142.6, H14 107.4
C10: C3 144.3, C6 136.6, O7 136.4
C13: C3 133.8, H4 108.0, H9 107.9
O15: C2 133.1, O5 149.4

Double bond: C3=C13
Aromatic bonds: C2:O7, C2:C8, C6:C8, C6:C10, O7:C10

SMILES: C=Cc1ccc(OO)o1

Atoms in the order of the SMILES: C13, C3, C10, C6, C8, C2, O15, O5, O7